Geometry and vibrations (computed, isolated molecules, Å, at the energy minimum)

CC(C)(C)[C@H]1CC[C@@H]2OCC[C@H]12, C11H20O:

32
CC(C)(C)[C@H]1CC[C@@H]2OCC[C@H]12 C11H20O
C -2.6196 -0.8349 0.3409
C -1.4645 -0.3797 -0.5522
C -1.8540 0.9456 -1.2074
C -1.2573 -1.4234 -1.6502
C -0.2080 -0.1789 0.3178
C 0.3211 -1.4282 1.0350
C 1.6918 -0.9843 1.5310
C 2.2653 -0.1841 0.3582
O 3.0612 0.9254 0.7591
C 2.1790 2.0301 0.8838
C 1.2329 1.9020 -0.3014
C 1.0336 0.3829 -0.4039
H -3.5418 -0.9054 -0.2376
H -2.7848 -0.1259 1.1541
H -2.4241 -1.8136 0.7780
H -2.0179 1.7204 -0.4561
H -1.0814 1.2957 -1.8927
H -2.7780 0.8285 -1.7757
H -0.4458 -1.1513 -2.3251
H -2.1657 -1.5077 -2.2482
H -1.0433 -2.4088 -1.2381
H -0.4846 0.5428 1.0989
H 0.4351 -2.2502 0.3244
H -0.3304 -1.7715 1.8371
H 1.5781 -0.3138 2.3858
H 2.3403 -1.8033 1.8357
H 2.8969 -0.8094 -0.2715
H 2.7784 2.9370 0.8842
H 1.6256 1.9758 1.8293
H 1.7167 2.2887 -1.1977
H 0.2992 2.4407 -0.1520
H 1.0460 0.0590 -1.4433

Frequencies (harmonic, cm-1): 58, 72, 158, 181, 208, 237, 266, 279, 290, 308, 332, 359, 393, 433, 461, 508, 535, 566, 633, 717, 799, 816, 848, 892, 923, 940, 947, 950, 955, 958, 986, 994, 1021, 1034, 1041, 1054, 1058, 1120, 1136, 1143, 1164, 1200, 1230, 1232, 1254, 1259, 1286, 1290, 1302, 1315, 1322, 1326, 1345, 1357, 1371, 1390, 1400, 1400, 1404, 1429, 1488, 1490, 1491, 1494, 1495, 1506, 1513, 1514, 1525, 1526, 2974, 2989, 3021, 3026, 3034, 3041, 3047, 3063, 3074, 3090, 3094, 3099, 3101, 3103, 3107, 3112, 3114, 3116, 3118, 3124
Zero-point energy: 774 kJ/mol
Entropy at 298.15 K (vibrations below 60 cm^-1 counted as 60): 441.2 J/(mol K)
Rotational constants (GHz): 1.654, 0.677, 0.574

CC(C)(C)[C@H]1CC[C@@H]2OCC[C@@H]12, C11H20O:

32
CC(C)(C)[C@H]1CC[C@@H]2OCC[C@@H]12 C11H20O
C -1.3961 -1.4916 -0.0642
C -1.4043 -0.1279 0.6267
C -2.3088 0.8263 -0.1553
C -2.0007 -0.2923 2.0270
C -0.0037 0.5042 0.7659
C 0.9925 -0.3205 1.6599
C 2.3335 -0.4438 0.8941
C 1.8285 -0.4005 -0.5264
O 2.7053 -0.0892 -1.5886
C 1.9017 0.5731 -2.5883
C 0.5057 0.8537 -1.9733
C 0.8488 0.7470 -0.4948
H -1.0381 -1.4262 -1.0905
H -0.7737 -2.2133 0.4651
H -2.4103 -1.8930 -0.0932
H -2.3490 1.8018 0.3323
H -3.3255 0.4325 -0.2011
H -1.9604 0.9733 -1.1758
H -2.0398 0.6675 2.5450
H -1.4195 -0.9828 2.6373
H -3.0177 -0.6813 1.9602
H -0.1792 1.4698 1.2463
H 1.1251 0.1338 2.6401
H 0.5918 -1.3195 1.8313
H 2.8769 -1.3490 1.1574
H 2.9797 0.4162 1.0754
H 1.2991 -1.3393 -0.7465
H 2.4140 1.4960 -2.8586
H 1.8353 -0.0597 -3.4738
H -0.2037 0.0888 -2.2840
H 0.1217 1.8242 -2.2816
H 1.4708 1.6216 -0.2681

Frequencies (harmonic, cm-1): 82, 99, 121, 165, 211, 227, 253, 260, 281, 303, 324, 337, 383, 398, 450, 490, 547, 584, 666, 701, 732, 844, 846, 862, 907, 934, 940, 946, 952, 958, 973, 997, 1008, 1031, 1047, 1068, 1086, 1142, 1161, 1177, 1181, 1208, 1214, 1233, 1250, 1258, 1285, 1293, 1302, 1314, 1322, 1333, 1369, 1379, 1395, 1401, 1405, 1408, 1420, 1432, 1483, 1491, 1492, 1497, 1504, 1512, 1514, 1518, 1525, 1532, 2963, 2994, 3026, 3029, 3032, 3036, 3046, 3057, 3062, 3072, 3088, 3095, 3099, 3103, 3105, 3112, 3118, 3121, 3126, 3130
Zero-point energy: 774 kJ/mol
Entropy at 298.15 K (vibrations below 60 cm^-1 counted as 60): 441.7 J/(mol K)
Rotational constants (GHz): 1.557, 0.724, 0.583

O[C@H](/C=C/c1ccc(Cl)cc1)c1ccncc1, C14H12ClNO:

29
O[C@H](/C=C/c1ccc(Cl)cc1)c1ccncc1 C14H12ClNO
O 1.2955 2.7849 0.6468
C 1.3961 1.3717 0.5365
C 0.1565 0.7953 -0.0779
C 0.1684 0.1213 -1.2337
C -0.9853 -0.4706 -1.9179
C -0.8057 -1.0193 -3.1896
C -1.8642 -1.5803 -3.8932
C -3.1234 -1.5953 -3.3130
Cl -4.4528 -2.2885 -4.1750
C -3.3326 -1.0638 -2.0447
C -2.2665 -0.5084 -1.3556
C 1.6295 0.8104 1.9182
C 1.8453 -0.5555 2.0837
C 2.0513 -1.0547 3.3612
N 2.0516 -0.2986 4.4638
C 1.8428 1.0072 4.2911
C 1.6297 1.6083 3.0538
H 1.0567 3.1236 -0.2185
H 2.2552 1.1039 -0.0894
H -0.7610 0.9727 0.4718
H 1.1217 -0.0072 -1.7385
H 0.1789 -1.0037 -3.6386
H -1.7180 -2.0006 -4.8769
H -4.3199 -1.0916 -1.6081
H -2.4371 -0.1073 -0.3667
H 1.8472 -1.2238 1.2328
H 2.2229 -2.1128 3.5106
H 1.8454 1.6101 5.1902
H 1.4717 2.6725 2.9767

Frequencies (harmonic, cm-1): 14, 22, 28, 61, 88, 139, 174, 209, 234, 263, 307, 314, 347, 377, 384, 413, 414, 459, 489, 544, 568, 631, 646, 676, 695, 721, 755, 807, 826, 837, 839, 869, 892, 900, 963, 981, 984, 994, 1006, 1008, 1033, 1069, 1091, 1107, 1119, 1125, 1133, 1199, 1208, 1222, 1233, 1244, 1261, 1284, 1310, 1322, 1337, 1361, 1380, 1412, 1438, 1442, 1531, 1532, 1611, 1614, 1644, 1648, 1700, 3001, 3134, 3161, 3171, 3173, 3180, 3189, 3194, 3213, 3214, 3229, 3840
Zero-point energy: 593 kJ/mol
Entropy at 298.15 K (vibrations below 60 cm^-1 counted as 60): 517.3 J/(mol K)
Rotational constants (GHz): 1.132, 0.138, 0.132

O[C@H](/C=C\c1ccc(Cl)cc1)c1ccncc1, C14H12ClNO:

29
O[C@H](/C=C\c1ccc(Cl)cc1)c1ccncc1 C14H12ClNO
O -0.7698 -0.5461 2.1177
C -0.4192 -0.7100 0.7443
C -1.4907 -0.0554 -0.0787
C -1.4130 1.1634 -0.6270
C -0.3164 2.1320 -0.4737
C 0.0665 2.9146 -1.5671
C 1.1008 3.8347 -1.4662
C 1.7501 3.9877 -0.2481
Cl 3.0391 5.1343 -0.1090
C 1.3717 3.2464 0.8628
C 0.3386 2.3244 0.7469
C -0.2945 -2.1668 0.3669
C 0.6553 -2.5831 -0.5588
C 0.7193 -3.9285 -0.9010
N -0.0843 -4.8635 -0.3889
C -0.9936 -4.4525 0.4993
C -1.1394 -3.1319 0.9061
H -0.1579 -1.0705 2.6418
H 0.5372 -0.2201 0.5416
H -2.3768 -0.6521 -0.2577
H -2.2319 1.4800 -1.2633
H -0.4454 2.7937 -2.5126
H 1.4005 4.4309 -2.3151
H 1.8729 3.3998 1.8069
H 0.0184 1.7674 1.6170
H 1.3381 -1.8738 -1.0078
H 1.4546 -4.2741 -1.6161
H -1.6385 -5.2205 0.9066
H -1.8918 -2.8605 1.6331

Frequencies (harmonic, cm-1): 21, 26, 48, 62, 105, 118, 175, 212, 239, 296, 312, 328, 344, 373, 383, 418, 420, 480, 543, 572, 590, 639, 645, 676, 697, 732, 760, 774, 811, 838, 847, 864, 890, 895, 972, 984, 995, 1000, 1007, 1008, 1030, 1036, 1074, 1088, 1107, 1120, 1125, 1199, 1202, 1227, 1231, 1243, 1263, 1283, 1311, 1336, 1340, 1374, 1393, 1427, 1445, 1453, 1529, 1531, 1609, 1613, 1643, 1646, 1693, 3032, 3149, 3172, 3174, 3174, 3182, 3189, 3190, 3202, 3212, 3213, 3809
Zero-point energy: 594 kJ/mol
Entropy at 298.15 K (vibrations below 60 cm^-1 counted as 60): 513.2 J/(mol K)
Rotational constants (GHz): 1.059, 0.161, 0.157

CSc1ccc(C(=O)O)s1, C6H6O2S2:

16
CSc1ccc(C(=O)O)s1 C6H6O2S2
C 1.0112 -1.7930 -2.6010
S 2.1747 -0.8775 -1.5604
C 1.0843 -0.3064 -0.3175
C 0.9021 -0.8353 0.9392
C -0.0468 -0.1151 1.6972
C -0.5705 0.9489 1.0050
C -1.5821 1.8717 1.5305
O -2.0729 1.7943 2.6274
O -1.9112 2.8316 0.6414
S 0.1058 1.0847 -0.5655
H 0.2325 -1.1333 -2.9739
H 1.5883 -2.1789 -3.4383
H 0.5750 -2.6190 -2.0465
H 1.4366 -1.7065 1.2839
H -0.3519 -0.3492 2.7050
H -2.5752 3.3829 1.0735

Frequencies (harmonic, cm-1): 31, 68, 84, 129, 162, 170, 262, 302, 341, 462, 486, 502, 580, 593, 654, 721, 723, 761, 763, 841, 928, 977, 992, 1012, 1073, 1105, 1195, 1236, 1334, 1354, 1392, 1466, 1472, 1490, 1566, 1796, 3052, 3150, 3152, 3223, 3237, 3780
Zero-point energy: 291 kJ/mol
Entropy at 298.15 K (vibrations below 60 cm^-1 counted as 60): 426.5 J/(mol K)
Rotational constants (GHz): 2.743, 0.528, 0.472

O=C(c1nnon1)[C@@H]1[C@@H](Cl)C[C@H]1O, C6H6ClN3O3:

19
O=C(c1nnon1)[C@@H]1[C@@H](Cl)C[C@H]1O C6H6ClN3O3
O 2.3498 -0.0997 -0.6044
C 1.1699 0.1279 -0.7124
C 0.5094 -0.0324 -2.0458
N 1.1839 -0.2064 -3.2410
N 0.3294 -0.3336 -4.1406
O -0.9498 -0.2523 -3.5421
N -0.7785 -0.0594 -2.2241
C 0.2679 0.5061 0.4171
C 0.8401 0.4401 1.8331
Cl 1.3598 1.9684 2.5583
C -0.4843 -0.1633 2.3226
C -0.8094 -0.5352 0.8697
O -2.1362 -0.3011 0.5094
H -0.2344 1.4546 0.2237
H 1.6807 -0.2443 1.8918
H -0.4354 -0.9583 3.0597
H -1.1676 0.6179 2.6489
H -0.4923 -1.5533 0.6240
H -2.2030 -0.3757 -0.4479

Frequencies (harmonic, cm-1): 37, 49, 81, 106, 128, 180, 224, 237, 320, 367, 417, 429, 457, 484, 540, 595, 640, 668, 742, 786, 801, 907, 955, 970, 983, 1033, 1046, 1063, 1080, 1093, 1129, 1144, 1193, 1233, 1258, 1269, 1295, 1326, 1343, 1394, 1432, 1481, 1492, 1547, 1770, 3023, 3088, 3091, 3132, 3163, 3797
Zero-point energy: 341 kJ/mol
Entropy at 298.15 K (vibrations below 60 cm^-1 counted as 60): 452.3 J/(mol K)
Rotational constants (GHz): 1.351, 0.422, 0.348